## Enthalpies of homolysis, calculated (isolated molecules, 298.15 K, machine-learned potential, ±0.6 kcal/mol)

### O=C(CC1CO1)SCO

bond,radicals formed,enthalpy of homolysis (kcal/mol)
O-H,[O]CSC(=O)CC1CO1 + hydrogen atom ([H]),108.1
C-H,O=C(CC1[CH]O1)SCO + hydrogen atom ([H]),103.6
C-H,O=C(C[C]1CO1)SCO + hydrogen atom ([H]),102.3
C-H,O=C(CC1CO1)S[CH]O + hydrogen atom ([H]),92.4
C-H,O=C([CH]C1CO1)SCO + hydrogen atom ([H]),90.8
C-O,[CH2]SC(=O)CC1CO1 + hydroxyl radical ([OH]),90.0
C-C,[CH2]C(=O)SCO + [CH]1CO1,89.9
C-C,O=[C]SCO + [CH2]C1CO1,81.4
C-S,O=[C]CC1CO1 + OC[S],76.6
C-S,O=C([S])CC1CO1 + [CH2]O,76.5

### C=C(COC=Cc1ccc(C)cc1)SC

bond,radicals formed,enthalpy of homolysis (kcal/mol)
C-C,[CH]=COCC(=C)SC + Cc1cc[c]cc1,117.3
C-H,C=C(COC=Cc1[c]cc(C)cc1)SC + hydrogen atom ([H]),112.0
C-H,C=C(COC=Cc1c[c]c(C)cc1)SC + hydrogen atom ([H]),112.0
C-H,[CH]=C(COC=Cc1ccc(C)cc1)SC + hydrogen atom ([H]),111.4
C-H,C=C(CO[C]=Cc1ccc(C)cc1)SC + hydrogen atom ([H]),107.8
C-H,C=C(COC=[C]c1ccc(C)cc1)SC + hydrogen atom ([H]),104.1
C-C,C=C(COC=Cc1cc[c]cc1)SC + methyl radical ([CH3]),103.4
C-O,C=C(C[O])SC + [CH]=Cc1ccc(C)cc1,100.2
C-H,[CH2]SC(=C)COC=Cc1ccc(C)cc1 + hydrogen atom ([H]),94.6
C-C,C=[C]SC + [CH2]OC=Cc1ccc(C)cc1,90.9
C-H,[CH2]c1ccc(C=COCC(=C)SC)cc1 + hydrogen atom ([H]),87.9
C-H,C=C([CH]OC=Cc1ccc(C)cc1)SC + hydrogen atom ([H]),84.0
C-S,C=[C]COC=Cc1ccc(C)cc1 + C[S],83.5
C-S,C=C([S])COC=Cc1ccc(C)cc1 + methyl radical ([CH3]),66.5
C-O,[CH2]C(=C)SC + Cc1ccc(C=C[O])cc1,42.1

### Cc1cccc(S(=O)(=O)NCCl)c1

bond,radicals formed,enthalpy of homolysis (kcal/mol)
C-H,Cc1cc[c]c(S(=O)(=O)NCCl)c1 + hydrogen atom ([H]),114.6
C-H,Cc1[c]c(S(=O)(=O)NCCl)ccc1 + hydrogen atom ([H]),114.1
C-H,Cc1c[c]cc(S(=O)(=O)NCCl)c1 + hydrogen atom ([H]),113.1
C-H,Cc1[c]ccc(S(=O)(=O)NCCl)c1 + hydrogen atom ([H]),112.9
N-H,Cc1cccc(S(=O)(=O)[N]CCl)c1 + hydrogen atom ([H]),105.0
C-C,methyl radical ([CH3]) + O=S(=O)(NCCl)c1c[c]ccc1,104.3
C-H,Cc1cccc(S(=O)(=O)N[CH]Cl)c1 + hydrogen atom ([H]),95.8
C-H,[CH2]c1cccc(S(=O)(=O)NCCl)c1 + hydrogen atom ([H]),90.1
C-N,Cc1cccc(S([NH])(=O)=O)c1 + [CH2]Cl,88.7
C-S,Cc1c[c]ccc1 + O=[S](=O)NCCl,86.1
C-Cl,[CH2]NS(=O)(=O)c1cccc(C)c1 + chlorine atom ([Cl]),80.5
N-S,Cc1cccc([S](=O)=O)c1 + [NH]CCl,74.0